Calculated electron affinities of radicals (isolated molecules, 298.15 K, from a machine-learned potential, ±0.5 kcal/mol):

| radical | anion | electron affinity (kcal/mol) |
| --- | --- | --- |
| Nc1nc(=O)[nH]cc1[CH]C(=O)O | Nc1nc(=O)[nH]cc1[CH-]C(=O)O | 54.0 |
| [CH2]C(=O)c1cc(O)no1 | [CH2-]C(=O)c1cc(O)no1 | 56.4 |
| CC(=O)c1cc([O])no1 | CC(=O)c1cc([O-])no1 | 72.2 |
| NC1=NC(=O)[N]C=C1CC(=O)O | Nc1nc(=O)[n-]cc1CC(=O)O | 73.3 |
| [NH]c1nc(=O)[nH]cc1CC(=O)O | [NH-]c1nc(=O)[nH]cc1CC(=O)O | 76.8 |
| Nc1nc(=O)[nH]cc1CC([O])=O | Nc1nc(=O)[nH]cc1CC(=O)[O-] | 101.4 |